Calculated conformers (gas phase, atoms numbered as in the SMILES, hydrogens last, ±0.4 kJ/mol)

N#C[C@H](O)/C=C\C(=O)[C@@H]1CO1:

conformer	shape	relative energy (kJ/mol)
1	C2-C3-O4-H13 -64°; C2-C3-C5-C6 57°; C5-C6-C7-O8 35°; C6-C7-C9-C10 53°; hydrogen bond O4-H···O8 1.88 Å	0.0
2	C2-C3-O4-H13 164°; C2-C3-C5-C6 -169°; C5-C6-C7-O8 -13°; C6-C7-C9-C10 50°; hydrogen bond O4-H···O8 1.97 Å	3.4
3	C2-C3-O4-H13 -62°; C2-C3-C5-C6 69°; C5-C6-C7-O8 17°; C6-C7-C9-C10 -131°; hydrogen bond O4-H···O8 1.82 Å	13.8

COC(=O)c1cc(C=O)[nH]n1:

conformer	shape	relative energy (kJ/mol)
1	C1-O2-C3-O4 0°; O2-C3-C5-C6 -180°; C6-C7-C8-O9 180°	0.0
2	C1-O2-C3-O4 0°; O2-C3-C5-C6 2°; C6-C7-C8-O9 180°	3.6
3	C1-O2-C3-O4 0°; O2-C3-C5-C6 180°; C6-C7-C8-O9 0°	13.9
4	C1-O2-C3-O4 0°; O2-C3-C5-C6 0°; C6-C7-C8-O9 1°	16.1

Cc1ccc([C@H](N)C(=O)NC[SiH3])cc1:

conformer	shape	relative energy (kJ/mol)
1	C4-C5-C6-N7 -155°; C5-C6-N7-H21 49°; C5-C6-C8-O9 -79°; C6-C8-N10-C11 -171°; C8-N10-C11-Si12 108°	0.0
2	C4-C5-C6-N7 22°; C5-C6-N7-H21 49°; C5-C6-C8-O9 -81°; C6-C8-N10-C11 -177°; C8-N10-C11-Si12 -120°	1.1
3	C4-C5-C6-N7 -160°; C5-C6-N7-H21 166°; C5-C6-C8-O9 -80°; C6-C8-N10-C11 -177°; C8-N10-C11-Si12 -116°	1.2
4	C4-C5-C6-N7 39°; C5-C6-N7-H21 -165°; C5-C6-C8-O9 162°; C6-C8-N10-C11 -176°; C8-N10-C11-Si12 110°	2.9
5	C4-C5-C6-N7 -97°; C5-C6-N7-H21 -35°; C5-C6-C8-O9 -46°; C6-C8-N10-C11 179°; C8-N10-C11-Si12 93°; hydrogen bond N10-H···N7 2.12 Å	6.4

C=CO[C@H](O)/C=C\c1ccncc1:

conformer	shape	relative energy (kJ/mol)
1	C1-C2-O3-C4 9°; C2-O3-C4-O5 -72°; O3-C4-O5-H18 -69°; O3-C4-C6-C7 -147°; C6-C7-C8-C9 -35°	0.0
2	C1-C2-O3-C4 -175°; C2-O3-C4-O5 -66°; O3-C4-O5-H18 -69°; O3-C4-C6-C7 -148°; C6-C7-C8-C9 -35°	2.1
3	C1-C2-O3-C4 -5°; C2-O3-C4-O5 -74°; O3-C4-O5-H18 63°; O3-C4-C6-C7 -97°; C6-C7-C8-C9 -144°	2.6
4	C1-C2-O3-C4 -175°; C2-O3-C4-O5 -68°; O3-C4-O5-H18 -61°; O3-C4-C6-C7 -98°; C6-C7-C8-C9 -142°	4.1
5	C1-C2-O3-C4 -5°; C2-O3-C4-O5 -160°; O3-C4-O5-H18 53°; O3-C4-C6-C7 -135°; C6-C7-C8-C9 -42°	4.2

COC(=O)c1cccc(F)c1C(F)(F)F:

conformer	shape	relative energy (kJ/mol)
1	C1-O2-C3-O4 6°; O2-C3-C5-C6 -125°; C9-C11-C12-F13 -152°	0.0
2	C1-O2-C3-O4 0°; O2-C3-C5-C6 54°; C9-C11-C12-F13 -151°	3.7

CC(=O)Nc1snnc1N:

conformer	shape	relative energy (kJ/mol)
1	C1-C2-N4-C5 -178°; C2-N4-C5-S6 -1°; N8-C9-N10-H15 -60°	0.0
2	C1-C2-N4-C5 -180°; C2-N4-C5-S6 136°; N8-C9-N10-H15 -138°; hydrogen bond N10-H···O3 2.02 Å	6.7
3	C1-C2-N4-C5 -1°; C2-N4-C5-S6 -20°; N8-C9-N10-H15 -13°	21.9